## Conformers, calculated (isolated molecules, atoms numbered as in the SMILES, hydrogens last, machine-learned potential, ±0.4 kJ/mol)

### CC(=O)CNc1nn[nH]n1

conformer	shape	relative energy (kJ/mol)
1	C1-C2-C4-N5 -170°; C2-C4-N5-C6 -159°; C4-N5-C6-N7 -18°	0.00
2	C1-C2-C4-N5 170°; C2-C4-N5-C6 161°; C4-N5-C6-N7 -165°	0.03
3	C1-C2-C4-N5 165°; C2-C4-N5-C6 -69°; C4-N5-C6-N7 -20°	1.72
4	C1-C2-C4-N5 167°; C2-C4-N5-C6 -69°; C4-N5-C6-N7 164°	2.87
5	C1-C2-C4-N5 -20°; C2-C4-N5-C6 -79°; C4-N5-C6-N7 -162°	7.80

### CC(=O)COC#Cc1cc(Cl)ncn1

conformer	shape	relative energy (kJ/mol)
1	C1-C2-C4-O5 -4°; C2-C4-O5-C6 -81°	0.00
2	C1-C2-C4-O5 -4°; C2-C4-O5-C6 176°	1.89
3	C1-C2-C4-O5 174°; C2-C4-O5-C6 -72°	3.91
4	C1-C2-C4-O5 176°; C2-C4-O5-C6 -72°	3.92
5	C1-C2-C4-O5 180°; C2-C4-O5-C6 -179°	8.00

### CC(=O)COC(=O)[C@H]([C@H](O)/C=N/O)[C@]1(OC2CCC2)CCCSC1

conformer	shape	relative energy (kJ/mol)
1	C1-C2-C4-O5 -166°; C2-C4-O5-C6 71°; C4-O5-C6-O7 0°; O5-C6-C8-C9 -135°; C6-C8-C9-O10 53°; C8 on C14 axial; O15 on C14 equatorial	0.00
2	C1-C2-C4-O5 175°; C2-C4-O5-C6 -69°; C4-O5-C6-O7 -8°; O5-C6-C8-C9 -108°; C6-C8-C9-O10 64°; C8 on C14 equatorial; O15 on C14 axial; hydrogen bond O10-H···O3 1.99 Å	3.72
3	C1-C2-C4-O5 -13°; C2-C4-O5-C6 161°; C4-O5-C6-O7 3°; O5-C6-C8-C9 56°; C6-C8-C9-O10 172°	13.19
4	C1-C2-C4-O5 -14°; C2-C4-O5-C6 -76°; C4-O5-C6-O7 2°; O5-C6-C8-C9 -135°; C6-C8-C9-O10 52°	22.16
5	C1-C2-C4-O5 172°; C2-C4-O5-C6 -72°; C4-O5-C6-O7 0°; O5-C6-C8-C9 -129°; C6-C8-C9-O10 172°; hydrogen bond O10-H···N12 1.97 Å	26.70